**Deprotonation enthalpies, calculated (gas phase, 298.15 K, machine-learned potential, ±0.5 kcal/mol)**

COc1ccc2nc(S)[nH]c2c1

ion formed,atom,deprotonation enthalpy (kcal/mol)
COc1ccc2nc([S-])[nH]c2c1,S,328.0
COc1ccc2nc(S)[n-]c2c1,N,334.9

NCCc1cccc(Br)c1

ion formed,atom,deprotonation enthalpy (kcal/mol)
[NH-]CCc1cccc(Br)c1,N,388.1

C#CC(C)CCBr

ion formed,atom,deprotonation enthalpy (kcal/mol)
[C-]#CC(C)CCBr,C,373.5

CN(CCN)C(=O)CBr

ion formed,atom,deprotonation enthalpy (kcal/mol)
CN(CCN)C(=O)[CH-]Br,C,362.7
CN(CC[NH-])C(=O)CBr,N,379.9

C=COC(C=CC1CCC1)C(=O)OC

ion formed,atom,deprotonation enthalpy (kcal/mol)
C=CO[C-](C=CC1CCC1)C(=O)OC,C,351.4

COc1cnc(C(C)=O)nc1

ion formed,atom,deprotonation enthalpy (kcal/mol)
[CH2-]C(=O)c1ncc(OC)cn1,C,365.5

Oc1cncc(O)c1

ion formed,atom,deprotonation enthalpy (kcal/mol)
[O-]c1cncc(O)c1,O,341.6